## Reaction thermochemistry, calculated (isolated molecules, 298.15 K, machine-learned potential, ±3 kJ/mol)

reaction	ΔH (kJ/mol)	ΔG (kJ/mol)
CC(=O)NC1CCC(N)CC1 + ClCl ⇌ CC(=O)NC1CCC(N)CC1Cl + Cl	-135.4	-131.4
CC(=O)NC1CCC(N)CC1 + O ⇌ CC(=O)O + NC1CCC(N)CC1	23.0	20.9
CC(=O)NC1CCC(N)CC1 + ClCl ⇌ CC(=O)NC1(Cl)CCC(N)CC1 + Cl	-129.6	-124.0
CC(=O)NC1CCC(N)CC1 + C ⇌ CC + NC1CCC(NC=O)CC1	36.4	35.7
CC(=O)NC1CCC(S)CC1 + C ⇌ CC + O=CNC1CCC(S)CC1	36.7	35.7
CC(=O)NC1CCC(S)CC1 + O ⇌ CC(=O)O + NC1CCC(S)CC1	22.6	18.4
CC(=O)NC1CCC(S)CC1 + ClCl ⇌ CC(=O)NC1CCC(S)C(Cl)C1 + Cl	-129.5	-126.3
CC(=O)NC1CCC(S)CC1 + ClCl ⇌ CC(=O)NC1CCC(S)CC1Cl + Cl	-135.1	-131.2
CC(=O)NC1CCC([N+](=O)[O-])CC1 + 3 [H][H] ⇌ CC(=O)NC1CCC(N)CC1 + 2 O	-430.6	-418.1
CC(=O)NC1CCC([N+](=O)[O-])CC1 + O ⇌ CC(=O)O + NC1CCC([N+](=O)[O-])CC1	20.9	15.0
CC(=O)NC1CCC([N+](=O)[O-])CC1 + C ⇌ CC + O=CNC1CCC([N+](=O)[O-])CC1	37.9	35.1
CC(=O)NC1CCC([N+](=O)[O-])CC1 + ClCl ⇌ CC(=O)NC1CCC(Cl)([N+](=O)[O-])CC1 + Cl	-112.0	-108.8
CC(=O)NC1CCC(c2ccccc2)CC1 + C ⇌ CC + O=CNC1CCC(c2ccccc2)CC1	36.6	35.3
CC(=O)NC1CCC(c2ccccc2)CC1 + ClCl ⇌ CC(=O)NC1CCC(c2cccc(Cl)c2)CC1 + Cl	-124.5	-121.4
CC(=O)NC1CCC(c2ccccc2)CC1 + ClCl ⇌ CC(=O)NC1CCC(c2ccc(Cl)cc2)CC1 + Cl	-123.5	-120.9
CC(=O)NC1CCC(c2ccccc2)CC1 + O[N+](=O)[O-] ⇌ CC(=O)NC1CCC(c2ccc([N+](=O)[O-])cc2)CC1 + O	-129.9	-123.3